Enthalpies of isomers (calculated, gas phase, 298.15 K, from a machine-learned potential, ±0.2 kcal/mol)

C6H11F3N2O:

isomer: enthalpy above the lowest of these (kcal/mol)
N[C@H]1CCC[C@@H](OC(F)(F)F)N1: 2.9
N[C@H]1CCC[C@H](OC(F)(F)F)N1: 0.0

C14H24BrNO3S2:

CC[C@]12S[C@H](Br)CC[C@H]1CCCC[C@@]2(C(C)=O)S(N)(=O)=O: 2.8
CC[C@]12S[C@H](Br)CC[C@@H]1CCCC[C@@]2(C(C)=O)S(N)(=O)=O: 1.3
CC[C@]12S[C@H](Br)CC[C@H]1CCCC[C@]2(C(C)=O)S(N)(=O)=O: 2.7
CC[C@]12S[C@@H](Br)CC[C@H]1CCCC[C@]2(C(C)=O)S(N)(=O)=O: 0.0

C8H8N2O:

O/C=C\C=N\c1ccncc1: 0.0
O/C=C/C=N\c1ccncc1: 8.6
O/C=C\C=N/c1ccncc1: 10.4